Enthalpies of isomers of C12H16FN (calculated, gas phase, 298.15 K, ±3 kJ/mol):

| isomer | ΔH relative to the lowest isomer listed (kJ/mol) |
| --- | --- |
| C=C(C)[C@H](CN)Cc1ccc(F)cc1 | 67.5 |
| FC1CCN(Cc2ccccc2)CC1 | 23.3 |
| FC[C@@H]1CC[C@@H](c2ccncc2)CC1 | 0.0 |